## Acidities of O=C(O)Cc1ccc(C2CC2)cc1 (calculated, gas phase, 298.15 K, machine-learned potential, ±0.6 kcal/mol)

ion formed	atom	deprotonation enthalpy (kcal/mol)
O=C([O-])Cc1ccc(C2CC2)cc1	O	341.7
O=C(O)[CH-]c1ccc(C2CC2)cc1	C	350.7